Conformers (calculated, gas phase, atoms numbered as in the SMILES, hydrogens last, machine-learned potential, ±0.1 kcal/mol)

**C#CN1CC[C@](S)(S(=O)(=O)c2cccc(N(N)C=O)c2)C[C@@H]1CC**

conformer	shape	energy above the lowest (kcal/mol)
1	C5-C6-S7-H30 -60°; C5-C6-S8-O9 67°; C6-S8-C11-C12 -101°; C14-C15-N16-N17 -30°; C15-N16-N17-H34 63°	0.00
2	C5-C6-S7-H30 -62°; C5-C6-S8-O9 -170°; C6-S8-C11-C12 -88°; C14-C15-N16-N17 24°; C15-N16-N17-H34 -141°	0.47
3	C5-C6-S7-H30 179°; C5-C6-S8-O9 -53°; C6-S8-C11-C12 101°; C14-C15-N16-N17 26°; C15-N16-N17-H34 56°	0.75
4	C5-C6-S7-H30 162°; C5-C6-S8-O9 -69°; C6-S8-C11-C12 -90°; C14-C15-N16-N17 -172°; C15-N16-N17-H34 -62°	1.77
5	C5-C6-S7-H30 -42°; C5-C6-S8-O9 -177°; C6-S8-C11-C12 -87°; C14-C15-N16-N17 -174°; C15-N16-N17-H34 -61°	2.77

**C[Si](C)(C)[C@H]1CCC[C@H]1N**

conformer	shape	energy above the lowest (kcal/mol)
1	C1-Si2-C5-C6 -169°; C8-C9-N10-H28 58°	0.00
2	C1-Si2-C5-C6 -74°; C8-C9-N10-H28 -57°	1.11
3	C1-Si2-C5-C6 -171°; C8-C9-N10-H28 178°	1.43
4	C1-Si2-C5-C6 165°; C8-C9-N10-H28 59°	2.54

**C[Si](C)(C)[C@H]1CCC[C@@H]1N**

conformer	shape	energy above the lowest (kcal/mol)
1	C1-Si2-C5-C6 165°; C8-C9-N10-H28 58°	0.00
2	C1-Si2-C5-C6 -173°; C8-C9-N10-H28 179°	0.38
3	C1-Si2-C5-C6 -66°; C8-C9-N10-H28 -63°	0.94